Spider of single atoms of F and Li, Li19F19, computed

Start (Å):
Li 1.07 1.31 -0.07
F -0.34 1.52 0.01
Li -1.44 0.66 -0.01
F -1.34 -0.61 0.08
Li -0.38 -1.50 0.02
F 1.07 -1.28 -0.07
Li 3.07 1.15 0.82
F 4.33 1.78 1.38
Li 5.12 2.13 0.12
F 6.18 2.70 -1.09
Li 1.26 3.05 0.79
F 1.71 4.19 1.25
Li 2.19 5.07 0.12
F 2.50 6.17 -1.16
Li -1.36 2.90 0.72
F -1.76 4.21 1.29
Li -2.16 5.07 0.17
F -2.57 6.04 -1.06
Li -2.91 1.21 0.79
F -4.21 1.78 1.30
Li -5.09 2.01 0.12
F -6.07 2.50 -1.14
Li -3.00 -1.18 0.75
F -4.21 -1.80 1.27
Li -5.23 -2.13 -0.01
F -6.23 -2.59 -1.06
Li -1.24 -2.97 0.76
F -1.71 -4.14 1.19
Li -2.18 -5.17 0.11
F -2.53 -6.18 -1.00
Li 1.21 -2.89 0.74
F 1.79 -4.23 1.33
Li 2.12 -5.15 -0.07
F 2.43 -6.09 -1.16
Li 2.93 -1.24 0.80
F 4.13 -1.69 1.29
Li 5.27 -2.10 0.00
F 6.10 -2.65 -1.07

Relaxed: Li19F19
Energy released: 1230 kcal/mol, ±2%